**Geometry (calculated, gas phase, Å, at the energy minimum)**

C#CC[C@@H](C=C)C[C@@H](C=C)COC, C12H18O

31
C#CC[C@@H](C=C)C[C@@H](C=C)COC C12H18O
C 0.729 -0.507 -3.588
C -0.113 -0.003 -2.887
C -1.125 0.584 -2.012
C -1.538 -0.345 -0.854
C -2.274 -1.542 -1.373
C -3.515 -1.872 -1.018
C -0.336 -0.792 -0.017
C 0.519 0.349 0.541
C -0.302 1.297 1.361
C -0.392 2.608 1.147
C 1.645 -0.246 1.370
O 2.541 0.774 1.739
C 3.588 0.278 2.538
H 1.468 -0.938 -4.217
H -0.744 1.522 -1.605
H -2.010 0.829 -2.602
H -2.216 0.230 -0.219
H -1.733 -2.166 -2.078
H -4.076 -1.267 -0.318
H -4.001 -2.750 -1.417
H 0.296 -1.442 -0.628
H -0.711 -1.401 0.811
H 0.982 0.899 -0.283
H -0.853 0.853 2.187
H 0.158 3.080 0.343
H -0.998 3.243 1.776
H 1.235 -0.733 2.266
H 2.169 -1.014 0.786
H 3.204 -0.156 3.467
H 4.238 1.115 2.777
H 4.165 -0.486 2.008

Rotational constants (GHz): 1.059, 0.414, 0.379

C#CC[C@@H](C=C)C[C@@H](C=C)OC(F)(F)F, C11H13F3O

28
C#CC[C@@H](C=C)C[C@@H](C=C)OC(F)(F)F C11H13F3O
C 1.532 -0.185 -3.904
C 1.454 -0.867 -2.913
C 1.346 -1.670 -1.696
C 0.912 -0.849 -0.468
C 1.944 0.183 -0.124
C 2.558 0.271 1.055
C -0.452 -0.199 -0.716
C -1.094 0.343 0.546
C -2.323 1.140 0.258
C -2.429 2.438 0.530
O -1.450 -0.832 1.335
C -1.342 -0.709 2.659
F -1.776 -1.827 3.218
F -0.073 -0.517 3.054
F -2.047 0.311 3.157
H 1.605 0.406 -4.784
H 0.623 -2.470 -1.863
H 2.309 -2.140 -1.492
H 0.820 -1.546 0.367
H 2.184 0.893 -0.910
H 3.297 1.036 1.247
H 2.335 -0.420 1.857
H -1.138 -0.924 -1.161
H -0.344 0.621 -1.428
H -0.374 0.939 1.110
H -3.133 0.605 -0.225
H -1.627 2.974 1.020
H -3.317 2.997 0.272

Rotational constants (GHz): 0.886, 0.352, 0.308